Enthalpies of isomers (calculated, gas phase, 298.15 K, machine-learned potential, ±0.019 eV)

**C15H20F2N2O4**

{"isomer": "O=C(O[C@H](F)NCn1ccc(F)c1)[C@H]1CC[C@@H]2COO[C@@H]2CC1", "delta_h_relative_to_the_lowest_isomer_listed_ev": 0.000}
{"isomer": "O=C(O[C@H](F)NCn1ccc(F)c1)[C@@H]1CC[C@H]2COO[C@H]2CC1", "delta_h_relative_to_the_lowest_isomer_listed_ev": 0.157}
{"isomer": "O=C(O[C@H](F)NCn1ccc(F)c1)[C@H]1CC[C@H]2COO[C@@H]2CC1", "delta_h_relative_to_the_lowest_isomer_listed_ev": 0.184}
{"isomer": "O=C(O[C@H](F)NCn1ccc(F)c1)[C@H]1CC[C@@H]2COO[C@H]2CC1", "delta_h_relative_to_the_lowest_isomer_listed_ev": 0.196}

**C8H17NO2S**

{"isomer": "CS[C@H](N)C(=O)OCC(C)(C)C", "delta_h_relative_to_the_lowest_isomer_listed_ev": 0.000}
{"isomer": "CSCOC(=O)[C@H](N)C(C)(C)C", "delta_h_relative_to_the_lowest_isomer_listed_ev": 0.150}
{"isomer": "CCC1CCN(S(C)(=O)=O)CC1", "delta_h_relative_to_the_lowest_isomer_listed_ev": 0.402}
{"isomer": "CC(C)[C@H]1CCN(S(C)(=O)=O)C1", "delta_h_relative_to_the_lowest_isomer_listed_ev": 0.542}
{"isomer": "CC[C@H]1CCNC[C@@H]1S(C)(=O)=O", "delta_h_relative_to_the_lowest_isomer_listed_ev": 0.721}
{"isomer": "CCN1CCC(S(C)(=O)=O)CC1", "delta_h_relative_to_the_lowest_isomer_listed_ev": 0.762}
{"isomer": "CC(C)N1CC[C@H](S(C)(=O)=O)C1", "delta_h_relative_to_the_lowest_isomer_listed_ev": 0.828}
{"isomer": "CSC[C@H]1OCNC[C@@H]1CCO", "delta_h_relative_to_the_lowest_isomer_listed_ev": 1.017}